# Geometry, computed (gas phase, Å, at the energy minimum)

40
C12H17BN5O4P
O 0.2997 -1.9076 2.0860
H 2.6761 -2.6333 -3.2165
H 0.4758 -0.2585 3.1758
N -1.3279 0.0841 -4.0900
H -0.4544 3.9979 0.3058
O 1.3838 -0.6775 -4.3592
H -1.1089 3.1217 4.1775
H -0.4076 3.0467 5.7990
H -1.2933 1.6431 5.1525
C -0.6028 0.6996 -0.5348
H 1.5954 1.1038 6.3839
C 0.5414 -1.5260 -4.2511
C -1.0800 0.6720 -2.8756
H -1.2181 0.7314 -4.8538
C 2.1880 -3.1618 -4.0306
C -0.9584 -1.2776 -4.3308
H -0.6757 -1.1058 -1.7475
N -0.9359 2.7300 -1.8603
H 2.2273 -4.2330 -3.8744
C -0.3916 2.9228 0.4280
C -0.6591 2.1033 -0.6928
N -0.0661 2.4550 1.6000
H -1.8433 -1.7646 -0.2207
C -0.8031 -0.0333 -1.7209
H -1.4652 -1.9491 -3.6384
C 1.3500 0.5967 5.4514
H 2.2236 0.0244 5.1416
H 2.6632 -2.8897 -4.9691
H 0.0806 -2.8346 2.2068
O -1.2579 -2.2124 0.3909
N 0.3740 0.7317 3.0108
H -1.2840 -1.5609 -5.3309
P 0.9543 1.8688 4.1913
C 0.0048 1.0932 1.7553
C -0.3066 0.1617 0.7498
B -0.4216 -1.3576 1.0576
N -1.1579 2.0383 -2.9311
H 0.5144 -0.0821 5.6317
C -0.6259 2.4677 4.9005
O 0.7929 -2.8286 -4.0678

Structure: COC(=O)CNc1cc2c(B(O)O)c(NP(C)C)ncc2nn1

31
C8H16N4O2Si
H 1.4496 -0.0285 3.2516
N 0.1651 0.2104 -0.7986
H -3.0966 -3.9681 -0.1266
H -0.8379 -2.4412 -3.3158
N 0.3219 1.3871 -0.1563
C -2.1206 -3.7416 0.2946
C -0.7072 1.9178 -1.9181
O -1.2298 -3.2822 -0.7282
C 0.7152 3.0884 2.1551
H -0.3405 3.0370 2.4196
C -0.4821 0.5288 -1.9095
H -2.2312 -2.9800 1.0619
N -0.1913 2.4301 -0.8086
H 0.8515 3.9355 1.4841
H -1.7099 -0.2311 -3.2827
H -1.6613 -4.6339 0.7029
C 3.0683 1.5755 0.8765
H 1.1048 -0.8954 1.7485
N -0.8047 -0.4146 -2.8785
H 1.2889 3.2721 3.0648
H 3.7008 1.6397 1.7633
H -0.1865 -0.0294 2.5817
H 3.3489 0.6779 0.3248
C 0.8728 -0.0010 2.3260
C -1.6436 -2.1841 -1.3714
Si 1.2731 1.5202 1.3459
H 3.2785 2.4407 0.2475
O -2.6776 -1.6134 -1.1416
H -1.2014 2.5351 -2.6467
H 0.3473 -1.9638 -2.1057
C -0.6643 -1.7879 -2.4607

Structure: COC(=O)CNc1cnn([Si](C)(C)C)n1

46
C14H23N3O6
C 0.8182 -2.8693 -3.7233
H 0.3687 -5.2077 -0.5086
O -2.5913 1.6303 0.6132
H 1.5425 -3.0569 -4.5100
H -0.8704 2.3248 -1.1971
H 2.1057 -0.7044 1.1879
C 0.8518 -4.0330 -2.7532
H 2.0560 -5.5555 -0.9296
O 1.1910 1.0573 -2.4506
H 2.5142 1.5922 -0.2670
C 0.2844 -1.1183 -2.2968
H -0.1922 -0.3967 2.4144
C -1.1824 1.6929 0.8011
H -1.3601 -0.0354 -0.3642
H -0.1206 -2.2972 0.2241
H -0.9196 3.7250 3.6319
H -1.5687 -1.2352 1.6922
H -0.1816 -2.8263 -4.1478
H 1.2351 3.2376 -0.8509
O 1.3471 -3.7080 -1.5589
C 1.3642 -4.7836 -0.6048
H 1.7534 1.4609 1.3042
H 1.6815 -4.3339 0.3287
C 0.7805 0.3098 -0.1912
O -0.7677 -1.6419 -2.0349
N 0.3396 -1.7962 0.9766
C 1.4119 -0.9956 0.3963
C 0.7844 0.2049 -1.6964
H -1.0671 3.6609 -0.0730
H -3.2080 3.3239 3.1531
H -0.6899 4.2017 1.9594
H -2.9442 2.4421 1.0138
O 0.4816 -5.1309 -3.0712
H -2.8806 4.7548 2.4620
C -1.2411 3.5210 2.6063
C -0.8792 2.0846 2.2543
N -2.6788 3.7657 2.4113
O 1.1829 -1.6156 -3.1527
H -1.4395 1.4034 2.9003
C -0.5977 -0.7934 1.4823
C -0.5951 2.6856 -0.1982
C -0.6647 0.3009 0.4042
C 1.5473 1.5615 0.2356
H 0.1778 1.9450 2.4793
N 0.8492 2.8244 -0.0149
H 1.9715 -1.5764 -0.3370

Structure: COC(=O)COC(=O)C(=O)[C@]12CNC[C@H]1[C@@](O)(CCN)CNC2

33
C9H12BN3O7S
C 0.8534 0.9077 1.1080
N 1.0263 2.0165 1.7159
O -0.6187 -1.1006 -1.5635
C 1.9521 -2.1563 -2.5091
C 0.1451 -0.6493 -0.7549
C -0.0185 0.7088 -0.1009
O 0.3193 3.0525 1.0850
H -3.5162 3.1436 1.6893
O 1.2734 -1.2775 -0.3716
O -1.1671 3.2912 3.7627
N -2.2304 -1.2837 2.9083
H 1.7488 -2.4881 -5.0938
H 1.3756 0.0722 1.5500
H 2.5210 -4.0966 -4.9985
C -1.9093 0.4436 1.5325
O 2.1649 -1.0560 -2.9373
O -2.8713 3.5871 2.2400
H 2.3562 -2.9628 -0.5724
H 0.2976 1.4244 -0.8660
N -1.9653 -0.9142 1.7075
O 2.0712 -3.2886 -3.2075
B -2.0502 2.7313 2.8970
C 1.5355 -2.4721 -1.0881
C 2.4764 -3.1025 -4.5709
H 0.4892 3.8039 1.6597
C -2.1276 1.1718 2.6840
C -1.5128 0.9790 0.1942
H 3.4492 -2.6202 -4.6102
H -0.5407 2.6593 4.1183
H -2.0967 0.4996 -0.5894
H -1.6854 2.0501 0.1636
H 0.6651 -3.1234 -1.1003
S -2.4100 0.0491 3.9181

Structure: COC(=O)COC(=O)[C@H](/C=N\O)Cc1nnsc1B(O)O